## Computed enthalpies of isomers of C12H17NO3S (gas phase, 298.15 K, machine-learned potential, ±0.7 kcal/mol)

{"isomer": "CS(=O)(=O)[C@@H]1CN(Cc2ccccc2)CCO1", "delta_h_relative_to_the_lowest_isomer_listed_kcal_per_mol": 34.4}
{"isomer": "CS(=O)(=O)N1CCO[C@@H](Cc2ccccc2)C1", "delta_h_relative_to_the_lowest_isomer_listed_kcal_per_mol": 22.3}
{"isomer": "CC(C)CNC(=O)c1cccc(S(C)(=O)=O)c1", "delta_h_relative_to_the_lowest_isomer_listed_kcal_per_mol": 3.1}
{"isomer": "CC(C)c1cccc(C(=O)NCS(C)(=O)=O)c1", "delta_h_relative_to_the_lowest_isomer_listed_kcal_per_mol": 0.9}
{"isomer": "CC(C)[C@@H](NC(=O)c1ccccc1)S(C)(=O)=O", "delta_h_relative_to_the_lowest_isomer_listed_kcal_per_mol": 0.0}